A distorted molecule: calculated positions (Å) and forces (kJ/mol/Å, ±0.9); atoms in the order of the SMILES, hydrogens last

## CC(=O)/C=N\COC(C)=O

Energy above the relaxed shape: 615.3 kJ/mol

atom x y z Fx Fy Fz
C1 -1.350 3.492 -1.036 -111.1 -250.7 192.7
C2 -0.913 2.145 -1.045 -105.0 -966.3 -397.0
O3 -1.262 1.187 -1.973 131.5 507.1 402.2
C4 0.047 1.586 0.010 -320.3 1040.0 -25.2
N5 0.718 0.660 0.264 273.5 -1028.2 5.0
C6 0.367 -0.696 -0.533 -32.8 289.0 -346.4
O7 1.084 -1.802 -0.023 -131.5 375.4 -220.0
C8 0.356 -2.271 0.957 1780.6 -928.6 -416.5
C9 1.376 -3.469 1.406 -923.4 149.4 525.9
O10 -0.556 -2.079 1.451 -1619.9 503.6 722.7
H11 -2.155 3.607 -1.610 -217.3 104.5 -331.7
H12 -0.481 3.946 -1.053 362.0 354.3 -92.2
H13 -1.763 3.682 -0.106 -44.1 38.1 236.9
H14 0.360 2.467 0.672 -53.6 -42.5 -57.3
H15 -0.815 -0.892 -0.575 273.7 53.8 24.7
H16 0.751 -0.465 -1.657 -94.5 -75.9 259.7
H17 2.017 -3.000 1.945 490.6 241.8 255.1
H18 1.517 -4.005 0.652 215.0 -425.8 -578.0
H19 0.725 -4.037 2.213 126.7 61.1 -160.6